**Conformers, computed (isolated molecules, atoms numbered as in the SMILES, hydrogens last, ±0.4 kJ/mol)**

**C=C[C@@H](OC/C=C/CF)C(F)(F)F**

conformer,shape,relative energy (kJ/mol)
1,C1-C2-C3-O4 121°; C2-C3-O4-C5 -71°; C3-O4-C5-C6 -66°; O4-C5-C6-C7 125°; C6-C7-C8-F9 123°,0.0
2,C1-C2-C3-O4 123°; C2-C3-O4-C5 -75°; C3-O4-C5-C6 177°; O4-C5-C6-C7 0°; C6-C7-C8-F9 1°,1.6
3,C1-C2-C3-O4 122°; C2-C3-O4-C5 -74°; C3-O4-C5-C6 -79°; O4-C5-C6-C7 -10°; C6-C7-C8-F9 -118°,2.0
4,C1-C2-C3-O4 0°; C2-C3-O4-C5 -145°; C3-O4-C5-C6 78°; O4-C5-C6-C7 4°; C6-C7-C8-F9 120°,2.9
5,C1-C2-C3-O4 -6°; C2-C3-O4-C5 -87°; C3-O4-C5-C6 -70°; O4-C5-C6-C7 124°; C6-C7-C8-F9 1°,3.5

**C=C[C@@H](OC/C=C\CF)C(F)(F)F**

conformer,shape,relative energy (kJ/mol)
1,C1-C2-C3-O4 6°; C2-C3-O4-C5 -143°; C3-O4-C5-C6 70°; O4-C5-C6-C7 -115°; C6-C7-C8-F9 120°,0.0
2,C1-C2-C3-O4 118°; C2-C3-O4-C5 -87°; C3-O4-C5-C6 -80°; O4-C5-C6-C7 122°; C6-C7-C8-F9 -13°,2.0
3,C1-C2-C3-O4 123°; C2-C3-O4-C5 -74°; C3-O4-C5-C6 -179°; O4-C5-C6-C7 2°; C6-C7-C8-F9 -179°,2.4
4,C1-C2-C3-O4 122°; C2-C3-O4-C5 -74°; C3-O4-C5-C6 -179°; O4-C5-C6-C7 -137°; C6-C7-C8-F9 132°,3.1

**C=C[C@@H](OC/C=C/CF)C(F)F**

conformer,shape,relative energy (kJ/mol)
1,C1-C2-C3-O4 -8°; C2-C3-O4-C5 -87°; C3-O4-C5-C6 -71°; O4-C5-C6-C7 123°; C6-C7-C8-F9 -1°,0.0
2,C1-C2-C3-O4 -7°; C2-C3-O4-C5 -86°; C3-O4-C5-C6 171°; O4-C5-C6-C7 -3°; C6-C7-C8-F9 -124°,0.7
3,C1-C2-C3-O4 124°; C2-C3-O4-C5 -70°; C3-O4-C5-C6 -177°; O4-C5-C6-C7 -2°; C6-C7-C8-F9 -122°,1.6
4,C1-C2-C3-O4 123°; C2-C3-O4-C5 -74°; C3-O4-C5-C6 178°; O4-C5-C6-C7 0°; C6-C7-C8-F9 121°,2.3
5,C1-C2-C3-O4 -9°; C2-C3-O4-C5 -87°; C3-O4-C5-C6 171°; O4-C5-C6-C7 123°; C6-C7-C8-F9 124°,3.0

**C=C[C@@H](OC/C=C\CF)C(F)F**

conformer,shape,relative energy (kJ/mol)
1,C1-C2-C3-O4 122°; C2-C3-O4-C5 -73°; C3-O4-C5-C6 -70°; O4-C5-C6-C7 120°; C6-C7-C8-F9 -122°,0.0
2,C1-C2-C3-O4 127°; C2-C3-O4-C5 -70°; C3-O4-C5-C6 -69°; O4-C5-C6-C7 121°; C6-C7-C8-F9 122°,4.8
3,C1-C2-C3-O4 -9°; C2-C3-O4-C5 -83°; C3-O4-C5-C6 -76°; O4-C5-C6-C7 115°; C6-C7-C8-F9 -119°,6.2
4,C1-C2-C3-O4 131°; C2-C3-O4-C5 -148°; C3-O4-C5-C6 69°; O4-C5-C6-C7 -115°; C6-C7-C8-F9 123°,8.5
5,C1-C2-C3-O4 122°; C2-C3-O4-C5 -70°; C3-O4-C5-C6 179°; O4-C5-C6-C7 -157°; C6-C7-C8-F9 -23°,9.0

**C=C[C@@H](OC/C=C\CF)C1CC1**

conformer,shape,relative energy (kJ/mol)
1,C1-C2-C3-O4 126°; C2-C3-O4-C5 -66°; C3-O4-C5-C6 -69°; O4-C5-C6-C7 124°; C6-C7-C8-F9 119°,0.0
2,C1-C2-C3-O4 121°; C2-C3-O4-C5 -68°; C3-O4-C5-C6 -177°; O4-C5-C6-C7 -1°; C6-C7-C8-F9 -177°,1.4
3,C1-C2-C3-O4 -14°; C2-C3-O4-C5 -78°; C3-O4-C5-C6 -175°; O4-C5-C6-C7 7°; C6-C7-C8-F9 173°,3.5
4,C1-C2-C3-O4 -9°; C2-C3-O4-C5 -84°; C3-O4-C5-C6 175°; O4-C5-C6-C7 -4°; C6-C7-C8-F9 -175°,4.0
5,C1-C2-C3-O4 -11°; C2-C3-O4-C5 -81°; C3-O4-C5-C6 -78°; O4-C5-C6-C7 -38°; C6-C7-C8-F9 142°,4.3

**C=C[C@@H](OC/C=C/CF)P(C)C**

conformer,shape,relative energy (kJ/mol)
1,C1-C2-C3-O4 -12°; C2-C3-O4-C5 -82°; C3-O4-C5-C6 173°; O4-C5-C6-C7 -3°; C6-C7-C8-F9 0°,0.0
2,C1-C2-C3-O4 -13°; C2-C3-O4-C5 -82°; C3-O4-C5-C6 171°; O4-C5-C6-C7 124°; C6-C7-C8-F9 124°,3.4
3,C1-C2-C3-O4 132°; C2-C3-O4-C5 -72°; C3-O4-C5-C6 -180°; O4-C5-C6-C7 -1°; C6-C7-C8-F9 0°,5.0
4,C1-C2-C3-O4 -8°; C2-C3-O4-C5 -109°; C3-O4-C5-C6 65°; O4-C5-C6-C7 -126°; C6-C7-C8-F9 -125°,5.4
5,C1-C2-C3-O4 -15°; C2-C3-O4-C5 -81°; C3-O4-C5-C6 172°; O4-C5-C6-C7 -1°; C6-C7-C8-F9 -1°,7.4